Calculated molecules in contact (isolated molecules, best geometry found, against the relaxed molecules far apart, ±0.4 kJ/mol):

| pair | interaction energy (kJ/mol) |
| --- | --- |
| O[C@@H]([SiH3])CBr with FC(F)F | -9 |
| OC[P@@H]CCF with CF | -17 |
| CBC(C)(C)C with CCl | -18 |
| Br with C=O | -21 |